# Torsional profiles of O=C1NC[C@@H]1C(F)F (calculated, gas phase, the rest relaxed at each angle, atoms numbered as in the SMILES, hydrogens last, machine-learned potential, ±0.4 kJ/mol)

| C4-C5-C6-F7 angle (degrees) | relative energy (kJ/mol) |
| --- | --- |
| 0 | 24.6 |
| 30 | 16.8 |
| 60 | 2.0 |
| 90 | 2.2 |
| 120 | 12.6 |
| 150 | 13.0 |
| 180 | 6.2 |
| 210 | 11.0 |
| 240 | 23.1 |
| 270 | 20.1 |
| 300 | 10.0 |
| 330 | 14.2 |